## Proton affinities, computed (isolated molecules, 298.15 K, machine-learned potential, ±0.5 kcal/mol)

### N#CCOC(=O)CC(=O)O

ion formed: atom | proton affinity (kcal/mol)
N#CCOC(=O)CC(O)=[OH+]: O | 196.2
N#CCOC(=[OH+])CC(=O)O: O | 196.1
[NH+]#CCOC(=O)CC(=O)O: N | 188.7

### N#COC(=O)CC(=O)O

N#COC(=O)CC(O)=[OH+]: O | 183.9

### N#Cc1ccc(OC(=O)CC(=O)O)cc1

N#Cc1ccc(OC(=[OH+])CC(=O)O)cc1: O | 198.8
N#Cc1ccc(OC(=O)CC(O)=[OH+])cc1: O | 198.5
[NH+]#Cc1ccc(OC(=O)CC(=O)O)cc1: N | 197.0